# Effects of one substituent (computed, isolated molecules, 298.15 K, machine-learned potential, ±0.03 eV)

## Bond dissociation enthalpy

| substituent | molecule | product | bond dissociation enthalpy (eV) |
| --- | --- | --- | --- |
| dimethylamino | CN(C)c1cccc2ccc(C3CC3)cc12 | CN(C)c1[c]ccc2ccc(C3CC3)cc12 + [H] | 4.863 |
| methyl | Cc1cccc2ccc(C3CC3)cc12 | Cc1[c]ccc2ccc(C3CC3)cc12 + [H] | 4.879 |
| methylthio | CSc1cccc2ccc(C3CC3)cc12 | CSc1[c]ccc2ccc(C3CC3)cc12 + [H] | 4.905 |
| formyl | O=Cc1cccc2ccc(C3CC3)cc12 | O=Cc1[c]ccc2ccc(C3CC3)cc12 + [H] | 4.906 |
| bromo | Brc1cccc2ccc(C3CC3)cc12 | Brc1[c]ccc2ccc(C3CC3)cc12 + [H] | 4.931 |
| trifluoromethyl | FC(F)(F)c1cccc2ccc(C3CC3)cc12 | FC(F)(F)c1[c]ccc2ccc(C3CC3)cc12 + [H] | 4.933 |
| cyano | N#Cc1cccc2ccc(C3CC3)cc12 | N#Cc1[c]ccc2ccc(C3CC3)cc12 + [H] | 4.958 |
| fluoro | Fc1cccc2ccc(C3CC3)cc12 | Fc1[c]ccc2ccc(C3CC3)cc12 + [H] | 5.002 |

| substituent | molecule | product | bond dissociation enthalpy (eV) |
| --- | --- | --- | --- |
| cyclopropyl | O=C(O)c1cccc(C(=O)NCC2CC2)c1 | O=C(O)c1[c]c(C(=O)NCC2CC2)ccc1 + [H] | 4.849 |
| isopropyl | CC(C)CNC(=O)c1cccc(C(=O)O)c1 | CC(C)CNC(=O)c1[c]c(C(=O)O)ccc1 + [H] | 4.849 |
| amino | NCNC(=O)c1cccc(C(=O)O)c1 | NCNC(=O)c1[c]c(C(=O)O)ccc1 + [H] | 4.857 |
| cyano | N#CCNC(=O)c1cccc(C(=O)O)c1 | N#CCNC(=O)c1[c]c(C(=O)O)ccc1 + [H] | 4.862 |
| formyl | O=CCNC(=O)c1cccc(C(=O)O)c1 | O=CCNC(=O)c1[c]c(C(=O)O)ccc1 + [H] | 4.865 |
| methylsulfonyl | CS(=O)(=O)CNC(=O)c1cccc(C(=O)O)c1 | CS(=O)(=O)CNC(=O)c1[c]c(C(=O)O)ccc1 + [H] | 4.867 |
| methoxycarbonyl | COC(=O)CNC(=O)c1cccc(C(=O)O)c1 | COC(=O)CNC(=O)c1[c]c(C(=O)O)ccc1 + [H] | 4.869 |
| aminomethyl | NCCNC(=O)c1cccc(C(=O)O)c1 | NCCNC(=O)c1[c]c(C(=O)O)ccc1 + [H] | 4.901 |

## Proton affinity

| substituent | molecule | product | proton affinity (eV) |
| --- | --- | --- | --- |
| nitro | CS(=O)(=O)COC(=O)C(N)[N+](=O)[O-] | CS(=O)(=O)COC(=[OH+])C(N)[N+](=O)[O-] | 8.277 |
| fluoro | CS(=O)(=O)COC(=O)C(N)F | CS(=O)(=O)COC(=[OH+])C(N)F | 8.313 |
| cyano | CS(=O)(=O)COC(=O)C(N)C#N | CS(=O)(=O)COC(=[OH+])C(N)C#N | 8.333 |
| chloro | CS(=O)(=O)COC(=O)C(N)Cl | CS(=O)(=O)COC(=[OH+])C(N)Cl | 8.383 |
| bromo | CS(=O)(=O)COC(=O)C(N)Br | CS(=O)(=O)COC(=[OH+])C(N)Br | 8.420 |
| hydroxy | CS(=O)(=O)COC(=O)C(N)O | CS(=O)(=O)COC(=[OH+])C(N)O | 8.566 |
| carboxy | CS(=O)(=O)COC(=O)C(N)C(=O)O | CS(=O)(=O)COC(=[OH+])C(N)C(=O)O | 8.648 |
| H | CS(=O)(=O)COC(=O)CN | CS(=O)(=O)COC(=[OH+])CN | 8.846 |